Electron affinities of radicals, calculated (gas phase, 298.15 K, machine-learned potential, ±0.02 eV)

radical                         anion                            electron affinity (eV)
CC(C)(C)C1C[CH]C(=O)C(O)C1      CC(C)(C)C1C[CH-]C(=O)C(O)C1      2.054
CC(C)(C)C1CCC(=O)[C](O)C1       CC(C)(C)C1CCC(=O)[C-](O)C1       1.308
CC(C)(C)C1CCC(=O)C([O])C1       CC(C)(C)C1CCC(=O)C([O-])C1       2.411
CC(C[O])C1OCCCS1                CC(C[O-])C1OCCCS1                2.060
CS[C]1CC(C(C)=O)CCC1=O          CS[C-]1CC(C(C)=O)CCC1=O          1.924
CSC1C[C](C(C)=O)CCC1=O          CSC1C[C-](C(C)=O)CCC1=O          2.052
[CH2]C(=O)C1CCC(=O)C(SC)C1      [CH2-]C(=O)C1CCC(=O)C(SC)C1      2.302
CSC1CC(C(C)=O)C[CH]C1=O         CSC1CC(C(C)=O)C[CH-]C1=O         2.069
COC(=O)[C](CSC)C(=O)NCC(F)(F)F  COC(=O)[C-](CSC)C(=O)NCC(F)(F)F  2.942
COC(=O)C(CSC)C(=O)[N]CC(F)(F)F  COC(=O)C(CSC)C(=O)[N-]CC(F)(F)F  3.712
[CH2]C(=O)NC1CCCC(C#N)O1        [CH2-]C(=O)NC1CCCC(C#N)O1        1.858
CC(=O)[N]C1CCCC(C#N)O1          CC(=O)[N-]C1CCCC(C#N)O1          3.247
CC(=O)NC1CCC[C](C#N)O1          CC(=O)NC1CCC[C-](C#N)O1          1.681
[CH2]S(=O)(=O)CCc1cccc(F)c1     [CH2-]S(=O)(=O)CCc1cccc(F)c1     2.397
CS(=O)(=O)[CH]Cc1cccc(F)c1      CS(=O)(=O)[CH-]Cc1cccc(F)c1      2.226
CC(=O)OOC(=O)[CH]C=O            CC(=O)OOC(=O)[CH-]C=O            3.377